Bond dissociation enthalpy by substituent (calculated, gas phase, 298.15 K, from a machine-learned potential, ±0.03 eV):

substituent: molecule, product, bond dissociation enthalpy (eV)
silyl: C#CCC([SiH3])OC(C)=O, C#CCC([O])[SiH3] + C[C]=O, 3.985
aminomethyl: C#CCC(CN)OC(C)=O, C#CCC([O])CN + C[C]=O, 4.292
H: C#CCCOC(C)=O, C#CCC[O] + C[C]=O, 4.315
methyl: C#CCC(C)OC(C)=O, C#CCC(C)[O] + C[C]=O, 4.365
4-chlorophenyl: C#CCC(OC(C)=O)c1ccc(Cl)cc1, C#CCC([O])c1ccc(Cl)cc1 + C[C]=O, 4.385

chloro: Clc1ccc2cccc(Cc3ccccc3)c2c1, Clc1ccc2c[c]cc(Cc3ccccc3)c2c1 + [H], 4.893
bromo: Brc1ccc2cccc(Cc3ccccc3)c2c1, Brc1ccc2c[c]cc(Cc3ccccc3)c2c1 + [H], 4.894
amino: Nc1ccc2cccc(Cc3ccccc3)c2c1, Nc1ccc2c[c]cc(Cc3ccccc3)c2c1 + [H], 4.897
fluoro: Fc1ccc2cccc(Cc3ccccc3)c2c1, Fc1ccc2c[c]cc(Cc3ccccc3)c2c1 + [H], 4.898
hydroxy: Oc1ccc2cccc(Cc3ccccc3)c2c1, Oc1ccc2c[c]cc(Cc3ccccc3)c2c1 + [H], 4.899

phenyl: N#Cc1cccc(C(=O)NCc2ccccc2)c1, N#Cc1cccc(C(=O)[N]Cc2ccccc2)c1 + [H], 4.633
trifluoromethyl: N#Cc1cccc(C(=O)NCC(F)(F)F)c1, N#Cc1cccc(C(=O)[N]CC(F)(F)F)c1 + [H], 4.674
fluoro: N#Cc1cccc(C(=O)NCF)c1, N#Cc1cccc(C(=O)[N]CF)c1 + [H], 4.693
methylsulfonyl: CS(=O)(=O)CNC(=O)c1cccc(C#N)c1, CS(=O)(=O)C[N]C(=O)c1cccc(C#N)c1 + [H], 4.694
nitro: N#Cc1cccc(C(=O)NC[N+](=O)[O-])c1, N#Cc1cccc(C(=O)[N]C[N+](=O)[O-])c1 + [H], 4.757